## Computed conformers of C[C@H](CCO)[Si@](C)(CC#N)c1nnn(C#N)n1 (isolated molecules, atoms numbered as in the SMILES, hydrogens last, from a machine-learned potential, ±0.1 kcal/mol)

conformer,shape,energy above the lowest (kcal/mol)
1,C1-C2-C3-C4 -68°; C2-C3-C4-O5 -63°; C3-C4-O5-H26 153°; C1-C2-Si6-C7 171°; C2-Si6-C8-C9 59°; hydrogen bond O5-H···N10 2.21 Å,0.00
2,C1-C2-C3-C4 -62°; C2-C3-C4-O5 -61°; C3-C4-O5-H26 -73°; C1-C2-Si6-C7 -65°; C2-Si6-C8-C9 -57°; hydrogen bond O5-H···N10 2.18 Å,0.87
3,C1-C2-C3-C4 -63°; C2-C3-C4-O5 -62°; C3-C4-O5-H26 124°; C1-C2-Si6-C7 -77°; C2-Si6-C8-C9 56°; hydrogen bond O5-H···N17 2.12 Å,1.39
4,C1-C2-C3-C4 169°; C2-C3-C4-O5 67°; C3-C4-O5-H26 179°; C1-C2-Si6-C7 -142°; C2-Si6-C8-C9 -44°,2.33